Computed bond dissociation enthalpies (isolated molecules, 298.15 K, some bonds left out, ±0.5 kcal/mol)

Nc1cncc(Cl)c1

| bond | radicals formed | bond dissociation enthalpy (kcal/mol) |
| --- | --- | --- |
| C-H | Nc1[c]c(Cl)cnc1 + [H] | 114.5 |
| C-H | Nc1cn[c]c(Cl)c1 + [H] | 109.6 |
| C-H | Nc1[c]ncc(Cl)c1 + [H] | 107.1 |
| C-N | [NH2] + Clc1c[c]cnc1 | 104.6 |
| C-Cl | Nc1c[c]cnc1 + [Cl] | 96.4 |
| N-H | [NH]c1cncc(Cl)c1 + [H] | 92.1 |

COB(O)c1nnno1

| bond | radicals formed | bond dissociation enthalpy (kcal/mol) |
| --- | --- | --- |
| B-O | C[O] + O[B]c1nnno1 | 138.3 |
| O-H | COB([O])c1nnno1 + [H] | 116.9 |
| C-O | [CH3] + [O]B(O)c1nnno1 | 91.8 |

O=S1(=O)CCC=C1Br

| bond | radicals formed | bond dissociation enthalpy (kcal/mol) |
| --- | --- | --- |
| C-H | O=S1(=O)CC[C]=C1Br + [H] | 113.1 |
| C-H | O=S1(=O)[CH]CC=C1Br + [H] | 99.4 |
| C-H | O=S1(=O)C[CH]C=C1Br + [H] | 84.6 |
| C-Br | O=S1(=O)[C]=CCC1 + [Br] | 83.1 |

CCn1nnc(Br)n1

| bond | radicals formed | bond dissociation enthalpy (kcal/mol) |
| --- | --- | --- |
| C-H | [CH2]Cn1nnc(Br)n1 + [H] | 103.5 |
| C-N | [CH2]C + BrC1=N[N]N=N1 | 98.7 |
| C-H | C[CH]n1nnc(Br)n1 + [H] | 93.5 |
| C-C | [CH3] + [CH2]n1nnc(Br)n1 | 86.6 |
| C-Br | CCn1n[c]nn1 + [Br] | 86.0 |

NCc1cscn1

| bond | radicals formed | bond dissociation enthalpy (kcal/mol) |
| --- | --- | --- |
| C-H | NCc1[c]scn1 + [H] | 118.7 |
| C-H | NCc1cs[c]n1 + [H] | 111.4 |
| N-H | [NH]Cc1cscn1 + [H] | 100.6 |
| C-C | [CH2]N + [c]1cscn1 | 99.3 |
| C-H | N[CH]c1cscn1 + [H] | 80.4 |
| C-N | [NH2] + [CH2]c1cscn1 | 74.7 |

O=CCCF

| bond | radicals formed | bond dissociation enthalpy (kcal/mol) |
| --- | --- | --- |
| C-F | [CH2]CC=O + [F] | 111.8 |
| C-H | O=CC[CH]F + [H] | 100.0 |
| C-H | O=C[CH]CF + [H] | 92.4 |
| C-H | O=[C]CCF + [H] | 89.8 |
| C-C | [CH2]C=O + [CH2]F | 84.3 |
| C-C | [CH]=O + [CH2]CF | 83.6 |